# Computed bonds broken and formed (gas phase, 298.15 K, bond dissociation enthalpies in kJ/mol, machine-learned potential, ±2 kJ/mol)

NCc1nc2ccc(N)cc2[nH]1 + hydrogen ([H][H]) → NCc1nc2ccccc2[nH]1 + ammonia (N): ΔH -56 kJ/mol
  broken: C-N in NCc1nc2ccc(N)cc2[nH]1 431, H-H in hydrogen ([H][H]) 435
  formed: C-H in NCc1nc2ccccc2[nH]1 473, N-H in ammonia (N) 449